Relaxed molecules, computed positions (Å). Atoms in the order of the SMILES, hydrogens last

atom  x (Å)   y (Å)   z (Å)
O1    1.828   2.316   -3.344
C2    1.067   2.571   -2.170
C3    0.140   1.394   -1.962
C4    -0.869  1.606   -0.832
C5    -0.220  1.770   0.547
C6    0.424   0.478   1.040
C7    -0.597  -0.664  1.087
C8    0.017   -1.931  1.568
C9    -0.219  -2.741  2.631
C10   0.716   -3.824  2.536
C11   1.449   -3.585  1.424
O12   1.039   -2.437  0.818
C13   -1.264  -0.844  -0.282
C14   -1.882  0.461   -0.772
H15   2.444   3.039   -3.469
H16   1.730   2.699   -1.310
H17   0.479   3.489   -2.284
H18   0.746   0.503   -1.793
H19   -0.403  1.230   -2.895
H20   -1.417  2.527   -1.058
H21   0.516   2.575   0.538
H22   -0.995  2.069   1.258
H23   0.850   0.624   2.033
H24   1.248   0.188   0.385
H25   -1.372  -0.400  1.814
H26   -0.970  -2.587  3.386
H27   0.827   -4.658  3.205
H28   2.258   -4.105  0.947
H29   -0.514  -1.200  -0.992
H30   -2.027  -1.621  -0.215
H31   -2.335  0.313   -1.754
H32   -2.691  0.744   -0.090

SMILES: OCC[C@@H]1CC[C@H](c2ccco2)CC1

atom  x (Å)   y (Å)   z (Å)
C1    3.309   0.796   1.995
C2    2.213   0.071   1.730
C3    1.067   0.547   0.986
C4    -0.004  -0.244  0.759
N5    -1.184  0.112   0.148
C6    -1.256  1.425   -0.448
C7    -1.910  -0.948  -0.549
Si8   -1.213  -1.438  -2.242
H9    3.397   1.820   1.660
H10   4.136   0.379   2.551
H11   2.165   -0.953  2.087
H12   1.093   1.566   0.622
H13   0.013   -1.269  1.114
H14   -0.544  1.559   -1.272
H15   -2.263  1.587   -0.829
H16   -1.047  2.179   0.309
H17   -1.915  -1.832  0.093
H18   -2.954  -0.643  -0.651
H19   -1.264  -0.296  -3.176
H20   -2.026  -2.542  -2.793
H21   0.187   -1.878  -2.095

SMILES: C=C/C=C/N(C)C[SiH3]

atom  x (Å)   y (Å)   z (Å)
C1    -2.019  1.323   -0.349
C2    -0.837  0.712   -0.153
C3    -0.522  0.216   1.186
C4    0.674   -0.227  1.598
C5    0.852   -0.686  2.999
N6    2.125   -1.062  3.310
O7    -0.057  -0.747  3.808
P8    0.449   0.539   -1.445
C9    -0.421  1.177   -2.925
C10   0.289   -1.265  -1.770
H11   -2.716  1.435   0.472
H12   -2.313  1.731   -1.303
H13   -1.326  0.213   1.916
H14   1.531   -0.235  0.936
H15   2.325   -1.282  4.267
H16   2.887   -0.871  2.688
H17   -0.552  2.255   -2.852
H18   0.212   0.975   -3.788
H19   -1.390  0.702   -3.080
H20   0.928   -1.529  -2.613
H21   0.620   -1.831  -0.901
H22   -0.741  -1.541  -2.000

SMILES: C=C(/C=C/C(N)=O)P(C)C

atom  x (Å)   y (Å)   z (Å)
C1    0.866   -0.791  2.934
C2    0.573   -1.479  1.840
C3    0.170   -0.936  0.508
O4    0.170   0.466   0.608
C5    -0.176  1.137   -0.536
C6    -0.506  0.571   -1.702
O7    -0.855  1.234   -2.838
C8    -0.873  2.643   -2.746
N9    0.635   -2.946  1.886
O10   0.333   -3.526  0.848
O11   0.972   -3.495  2.920
H12   1.146   -1.305  3.839
H13   0.821   0.286   2.904
H14   0.872   -1.272  -0.262
H15   -0.821  -1.309  0.233
H16   -0.147  2.202   -0.375
H17   -0.531  -0.495  -1.857
H18   -1.189  3.009   -3.716
H19   0.121   3.033   -2.511
H20   -1.580  2.974   -1.981

SMILES: C=C(CO/C=C/OC)[N+](=O)[O-]

atom  x (Å)   y (Å)   z (Å)
C1    -2.625  -1.119  -0.698
C2    -1.556  -0.648  -1.647
O3    -1.692  0.340   -2.352
N4    -0.407  -1.372  -1.635
C5    0.704   -1.097  -2.517
O6    1.273   -2.293  -2.933
C7    1.759   -0.243  -1.803
O8    2.883   -0.684  -1.681
C9    1.341   1.100   -1.266
C10   0.841   0.983   0.158
C11   -0.390  1.522   0.525
C12   -0.852  1.429   1.831
C13   -0.091  0.788   2.809
N14   -0.580  0.637   4.109
C15   1.143   0.245   2.445
C16   1.601   0.347   1.139
H17   -3.592  -0.990  -1.175
H18   -2.590  -0.490  0.191
H19   -2.496  -2.156  -0.398
H20   -0.319  -2.175  -1.037
H21   0.302   -0.522  -3.355
H22   2.196   -2.257  -2.638
H23   2.214   1.751   -1.312
H24   0.547   1.508   -1.891
H25   -1.000  2.012   -0.224
H26   -1.812  1.856   2.095
H27   0.136   0.518   4.806
H28   -1.242  1.342   4.385
H29   1.746   -0.257  3.190
H30   2.563   -0.077  0.879

SMILES: CC(=O)N[C@H](O)C(=O)Cc1ccc(N)cc1

atom  x (Å)   y (Å)   z (Å)
C1    -2.528  0.003   -3.666
C2    -2.162  -0.490  -2.484
C3    -1.996  0.331   -1.239
C4    -0.583  0.290   -0.733
C5    -0.217  -0.225  0.438
C6    1.207   -0.319  0.910
C7    1.659   -1.750  0.905
C8    2.049   -2.434  1.977
O9    1.338   0.181   2.234
C10   1.338   1.526   2.399
C11   1.226   2.480   1.474
H12   -2.741  1.056   -3.791
H13   -2.627  -0.632  -4.536
H14   -1.950  -1.550  -2.388
H15   -2.660  -0.043  -0.457
H16   -2.283  1.363   -1.452
H17   0.176   0.701   -1.394
H18   -0.955  -0.644  1.114
H19   1.852   0.260   0.239
H20   1.625   -2.223  -0.069
H21   2.346   -3.468  1.891
H22   2.081   -1.973  2.953
H23   1.455   1.767   3.445
H24   1.082   2.286   0.424
H25   1.268   3.506   1.803

SMILES: C=CC/C=C/[C@H](C=C)OC=C